**Isomers (computed, gas phase, 298.15 K, ±0.01 eV)**

C9H12O2

isomer: relative enthalpy (eV)
C#C[C@@H]1CCC[C@H]1OC(C)=O: 0.000
C#C[C@@H]1CCC[C@@H]1OC(C)=O: 0.028

C5H6N2O2

N#CCC(=O)/C=C(/N)O: 0.000
N#CCC(=O)NCC=O: 0.382
N#CCNC(=O)CC=O: 0.507
N#CC/N=C/CC(=O)O: 0.613
CC(=O)OC/N=C/C#N: 0.985
CC(=O)CC(=O)C=[N+]=[N-]: 1.688
CC(=O)O/N=C\CC#N: 1.926
C=NOC(=O)CCC#N: 2.013
CCC(=O)O/N=C\C#N: 2.138
[N-]=[N+]=CC(=O)C[C@@H]1CO1: 2.974
N#CC/C=C/C[N+](=O)[O-]: 3.695
CC#CC/N=C/[N+](=O)[O-]: 5.398

C8H8N2O2

NC(=O)[C@@H]1O[C@H]1c1ccncc1: 0.000
NC(=O)[C@@H]1O[C@@H]1c1ccncc1: 0.065